Proton affinities, computed (gas phase, 298.15 K, machine-learned potential, ±2 kJ/mol)

OC(c1ccc2ncncc2c1)c1cncc2c1SCC2

| ion formed | atom | proton affinity (kJ/mol) |
| --- | --- | --- |
| OC(c1ccc2ncncc2c1)c1c[nH+]cc2c1SCC2 | N | 973.4 |
| OC(c1ccc2nc[nH+]cc2c1)c1cncc2c1SCC2 | N | 941.6 |
| OC(c1ccc2[nH+]cncc2c1)c1cncc2c1SCC2 | N | 938.7 |
| OC(c1ccc2ncncc2c1)c1cncc2c1[SH+]CC2 | S | 821.8 |
| [OH2+]C(c1ccc2ncncc2c1)c1cncc2c1SCC2 | O | 819.8 |

CS(=O)(=O)OC1CCCC1C1CC1

| ion formed | atom | proton affinity (kJ/mol) |
| --- | --- | --- |
| CS(=O)(=[OH+])OC1CCCC1C1CC1 | O | 816.6 |
| CS(=O)(=O)[OH+]C1CCCC1C1CC1 | O | 790.1 |

CP(C)COc1ncc(COc2snc(C=O)c2F)nc1Cl

| ion formed | atom | proton affinity (kJ/mol) |
| --- | --- | --- |
| C[PH+](C)COc1ncc(COc2snc(C=O)c2F)nc1Cl | P | 952.7 |
| CP(C)COc1[nH+]cc(COc2snc(C=O)c2F)nc1Cl | N | 890.9 |
| CP(C)COc1ncc(COc2s[nH+]c(C=O)c2F)nc1Cl | N | 886.8 |
| CP(C)COc1ncc(COc2snc(C=O)c2F)[nH+]c1Cl | N | 880.0 |
| CP(C)COc1ncc(COc2snc(C=[OH+])c2F)nc1Cl | O | 849.5 |
| CP(C)C[OH+]c1ncc(COc2snc(C=O)c2F)nc1Cl | O | 796.9 |

NC(=O)C(N)C(=O)OCF

| ion formed | atom | proton affinity (kJ/mol) |
| --- | --- | --- |
| NC(=O)C([NH3+])C(=O)OCF | N | 913.1 |
| NC(=[OH+])C(N)C(=O)OCF | O | 896.2 |

OB(O)C1CN1C(F)(F)F

| ion formed | atom | proton affinity (kJ/mol) |
| --- | --- | --- |
| OB(O)C1C[NH+]1C(F)(F)F | N | 858.2 |

O=CCS(=O)(=O)NCCc1ccccc1

| ion formed | atom | proton affinity (kJ/mol) |
| --- | --- | --- |
| O=CCS(=O)(=[OH+])NCCc1ccccc1 | O | 847.9 |
| O=S(=O)(CC=[OH+])NCCc1ccccc1 | O | 842.3 |